Reaction energies (calculated, isolated molecules, 298.15 K, ±0.8 kcal/mol)

reaction	heat of reaction (kcal/mol)	Gibbs energy of reaction (kcal/mol)
CC(N=[N+]=[N-])c1ccc(C(F)(F)F)cc1 + ClCl (chlorine) = CC(N=[N+]=[N-])c1ccc(C(F)(F)F)c(Cl)c1 + Cl (hydrogen chloride)	-26.0	-25.1
CC(N=[N+]=[N-])c1ccc(F)cc1 + [H][H] (hydrogen) = CC(N)c1ccc(F)cc1 + N#N (nitrogen)	-76.5	-78.4
CC(N=[N+]=[N-])c1ccccc1 + O[N+](=O)[O-] (nitric acid) = CC(N=[N+]=[N-])c1cccc([N+](=O)[O-])c1 + O (water)	-30.1	-28.5